Conformers (computed, gas phase, atoms numbered as in the SMILES, hydrogens last, from a machine-learned potential, ±0.4 kJ/mol)

O=CCNC(=O)NCS

| conformer | shape | ΔE (kJ/mol) |
| --- | --- | --- |
| 1 | O1-C2-C3-N4 3°; C2-C3-N4-C5 -156°; C3-N4-C5-O6 -9°; N4-C5-N7-C8 168°; C5-N7-C8-S9 -72° | 0.0 |
| 2 | O1-C2-C3-N4 2°; C2-C3-N4-C5 -162°; C3-N4-C5-O6 165°; N4-C5-N7-C8 -169°; C5-N7-C8-S9 73° | 11.8 |
| 3 | O1-C2-C3-N4 -4°; C2-C3-N4-C5 161°; C3-N4-C5-O6 7°; N4-C5-N7-C8 -3°; C5-N7-C8-S9 74° | 12.2 |

C=C[C@H](COC)S/C=C/C1CCC1

| conformer | shape | ΔE (kJ/mol) |
| --- | --- | --- |
| 1 | C1-C2-C3-C4 -131°; C2-C3-C4-O5 53°; C3-C4-O5-C6 68°; C2-C3-S7-C8 -66°; C3-S7-C8-C9 -141° | 0.0 |
| 2 | C1-C2-C3-C4 -126°; C2-C3-C4-O5 -61°; C3-C4-O5-C6 -178°; C2-C3-S7-C8 -71°; C3-S7-C8-C9 -144° | 0.4 |
| 3 | C1-C2-C3-C4 -124°; C2-C3-C4-O5 169°; C3-C4-O5-C6 172°; C2-C3-S7-C8 -176°; C3-S7-C8-C9 -149° | 4.4 |
| 4 | C1-C2-C3-C4 -116°; C2-C3-C4-O5 -59°; C3-C4-O5-C6 -180°; C2-C3-S7-C8 52°; C3-S7-C8-C9 -141° | 7.5 |
| 5 | C1-C2-C3-C4 11°; C2-C3-C4-O5 174°; C3-C4-O5-C6 -81°; C2-C3-S7-C8 -156°; C3-S7-C8-C9 -177° | 12.4 |

C=C[C@H](COC)S/C=C\C1CCC1

| conformer | shape | ΔE (kJ/mol) |
| --- | --- | --- |
| 1 | C1-C2-C3-C4 2°; C2-C3-C4-O5 69°; C3-C4-O5-C6 -180°; C2-C3-S7-C8 -159°; C3-S7-C8-C9 -147° | 0.0 |
| 2 | C1-C2-C3-C4 -121°; C2-C3-C4-O5 179°; C3-C4-O5-C6 177°; C2-C3-S7-C8 -57°; C3-S7-C8-C9 170° | 0.4 |
| 3 | C1-C2-C3-C4 7°; C2-C3-C4-O5 65°; C3-C4-O5-C6 -179°; C2-C3-S7-C8 62°; C3-S7-C8-C9 148° | 2.4 |
| 4 | C1-C2-C3-C4 -118°; C2-C3-C4-O5 -59°; C3-C4-O5-C6 -179°; C2-C3-S7-C8 51°; C3-S7-C8-C9 -148° | 2.5 |
| 5 | C1-C2-C3-C4 11°; C2-C3-C4-O5 170°; C3-C4-O5-C6 174°; C2-C3-S7-C8 62°; C3-S7-C8-C9 157° | 4.7 |

C=C(c1cc(S)cc2c1C[C@H](C(C)C)C[C@@H]2F)P(C)C

| conformer | shape | ΔE (kJ/mol) |
| --- | --- | --- |
| 1 | C1-C2-C3-C4 -94°; C4-C5-S6-H24 178°; C10-C11-C12-C13 -65°; C1-C2-P18-C19 -139° | 0.0 |
| 2 | C1-C2-C3-C4 73°; C4-C5-S6-H24 2°; C10-C11-C12-C13 163°; C1-C2-P18-C19 -15° | 0.1 |
| 3 | C1-C2-C3-C4 -113°; C4-C5-S6-H24 -4°; C10-C11-C12-C13 174°; C1-C2-P18-C19 -19° | 0.3 |
| 4 | C1-C2-C3-C4 -112°; C4-C5-S6-H24 -1°; C10-C11-C12-C13 59°; C1-C2-P18-C19 -20° | 0.5 |
| 5 | C1-C2-C3-C4 -94°; C4-C5-S6-H24 173°; C10-C11-C12-C13 161°; C1-C2-P18-C19 -140° | 0.9 |

O=C(CC(=O)c1ncn[nH]1)Nc1ccncn1

| conformer | shape | ΔE (kJ/mol) |
| --- | --- | --- |
| 1 | O1-C2-C3-C4 -104°; C2-C3-C4-O5 99°; C3-C4-C6-N7 1°; O1-C2-N11-C12 2°; C2-N11-C12-C13 -2°; hydrogen bond N11-H···N7 2.10 Å | 0.0 |
| 2 | O1-C2-C3-C4 -146°; C2-C3-C4-O5 -43°; C3-C4-C6-N7 -2°; O1-C2-N11-C12 2°; C2-N11-C12-C13 -4°; hydrogen bond N11-H···O5 1.99 Å | 5.4 |
| 3 | O1-C2-C3-C4 -159°; C2-C3-C4-O5 -25°; C3-C4-C6-N7 -3°; O1-C2-N11-C12 0°; C2-N11-C12-C13 -3°; hydrogen bond N11-H···O5 1.94 Å | 5.7 |
| 4 | O1-C2-C3-C4 -33°; C2-C3-C4-O5 117°; C3-C4-C6-N7 -4°; O1-C2-N11-C12 0°; C2-N11-C12-C13 -1° | 8.0 |

Cc1nnc2nc(Cc3nnsn3)c(Br)cc2n1

| conformer | shape | ΔE (kJ/mol) |
| --- | --- | --- |
| 1 | N6-C7-C8-C9 -114°; C7-C8-C9-N10 24° | 0.0 |
| 2 | N6-C7-C8-C9 7°; C7-C8-C9-N10 82° | 0.4 |